Calculated positions (bohr) and forces (hartree/bohr, ±0.00018), distorted molecules. Atoms in the order of the SMILES, hydrogens last

C=C(CO/C=C/SC)Oc1ccccc1:

Energy above the relaxed shape: 0.0646 hartree

{"atoms": ["C", "C", "C", "O", "C", "C", "S", "C", "O", "C", "C", "C", "C", "C", "C", "H", "H", "H", "H", "H", "H", "H", "H", "H", "H", "H", "H", "H", "H"],
 "positions": [[2.186, 3.647, 1.467], [0.805, 1.666, 0.418], [-2.097, 1.533, 0.128], [-2.783, -0.399, 1.886], [-5.339, -0.631, 1.936], [-7.137, 0.855, 0.739], [-10.368, 0.05, 1.16], [-11.184, -1.3, -1.856], [1.77, -0.441, -0.759], [4.365, -0.69, -0.571], [5.272, -1.881, 1.667], [7.877, -2.276, 1.767], [9.601, -1.698, -0.15], [8.555, -0.506, -2.294], [5.993, -0.159, -2.491], [1.07, 5.111, 2.07], [4.078, 3.64, 1.386], [-2.699, 3.518, 0.768], [-2.605, 1.354, -1.704], [-5.929, -2.268, 3.226], [-6.619, 2.088, -0.756], [-10.198, -3.099, -2.137], [-10.981, 0.019, -3.356], [-13.277, -1.567, -1.658], [3.962, -2.318, 3.152], [8.717, -2.998, 3.66], [11.455, -2.005, 0.093], [9.877, -0.152, -4.053], [5.091, 0.753, -4.326]],
 "forces": [[-0.0804, -0.0783, -0.041], [0.0046, 0.0271, -0.007], [0.0701, 0.0578, 0.0953], [-0.0292, 0.0145, -0.0253], [-0.0351, -0.0147, 0.0148], [0.0197, -0.048, 0.0191], [0.0107, 0.0082, 0.0031], [-0.0252, -0.0123, 0.0192], [0.0093, 0.0137, -0.0005], [-0.0021, -0.0369, 0.0441], [0.0126, 0.021, -0.0355], [0.0197, -0.0174, 0.0564], [-0.0918, 0.0279, -0.0153], [0.0577, -0.0179, -0.0318], [-0.0346, 0.042, -0.0641], [-0.0167, 0.0357, 0.0185], [0.0644, 0.0036, 0.0026], [-0.0038, -0.0307, -0.0037], [-0.02, -0.0219, -0.0573], [0.0077, 0.03, -0.0201], [0.0004, 0.0154, -0.0054], [-0.0044, 0.0065, -0.0035], [0.0095, 0.0091, -0.0136], [0.0186, -0.0053, -0.0031], [0.0005, -0.0024, 0.005], [-0.017, 0.008, -0.0362], [0.0633, -0.0106, 0.0051], [-0.0313, -0.0027, 0.0397], [0.0228, -0.0212, 0.0407]]}

C/C=C/C(=O)OC:

Energy above the relaxed shape: 0.1298 hartree

{"atoms": ["C", "C", "C", "C", "O", "O", "C", "H", "H", "H", "H", "H", "H", "H", "H"],
 "positions": [[0.984, 4.681, -3.055], [1.127, 2.703, -1.466], [-0.412, 0.872, -0.638], [0.339, -1.316, 0.752], [2.366, -1.822, 1.373], [-1.962, -2.658, 1.72], [-1.447, -4.639, 2.848], [1.619, 4.307, -4.863], [-1.197, 4.855, -3.661], [1.545, 6.35, -2.076], [3.297, 2.011, -0.918], [-2.282, 1.072, -1.092], [-3.073, -5.675, 3.35], [-0.52, -3.971, 4.855], [0.032, -6.448, 2.36]],
 "forces": [[-0.1141, 0.0723, -0.0431], [0.1051, -0.1464, 0.0855], [0.0021, 0.0333, -0.0218], [-0.0806, 0.0112, 0.0189], [0.061, -0.0347, 0.0192], [0.0168, 0.1405, -0.1393], [0.0967, -0.1506, 0.1614], [0.0364, -0.0005, -0.0319], [0.0379, 0.0083, 0.0191], [0.0098, 0.0189, -0.009], [-0.0496, 0.0263, -0.0104], [-0.0498, -0.0009, -0.0069], [-0.0253, -0.0087, 0.0046], [-0.016, -0.027, -0.0331], [-0.0304, 0.058, -0.0131]]}

O=CC[C@H](F)Br:

Energy above the relaxed shape: 0.0100 hartree

{"atoms": ["O", "C", "C", "C", "F", "Br", "H", "H", "H", "H"],
 "positions": [[-0.859, -3.467, -1.683], [-1.821, -1.407, -1.583], [-0.591, 0.861, -0.363], [1.638, 0.123, 1.244], [0.876, -1.006, 3.178], [3.492, 3.106, 2.306], [-3.686, -1.053, -2.443], [-1.969, 1.883, 0.778], [0.007, 2.138, -1.871], [2.98, -1.079, 0.271]],
 "forces": [[0.0005, -0.0016, 0.0001], [0.0, 0.0021, 0.0006], [0.0013, 0.0045, -0.0081], [0.0255, 0.0353, -0.0741], [-0.0341, -0.0513, 0.0895], [0.0047, 0.0076, -0.0009], [-0.0001, -0.0001, -0.0003], [0.0001, 0.0, 0.0005], [-0.0013, -0.0001, -0.0004], [0.0035, 0.0036, -0.0069]]}

C=C[C@H](C#CC)N/C=C\c1ccc(Cl)cc1:

Energy above the relaxed shape: 0.0813 hartree

{"atoms": ["C", "C", "C", "C", "C", "C", "N", "C", "C", "C", "C", "C", "C", "Cl", "C", "C", "H", "H", "H", "H", "H", "H", "H", "H", "H", "H", "H", "H", "H", "H"],
 "positions": [[-4.732, -2.031, -5.557], [-2.591, -0.526, -5.722], [-0.19, -1.414, -4.465], [-0.184, -3.717, -3.083], [-0.104, -5.72, -1.97], [0.002, -7.971, -0.695], [0.505, 0.963, -2.514], [2.852, 0.917, -1.657], [3.578, 1.834, 0.393], [2.094, 2.905, 2.478], [2.771, 2.706, 5.101], [1.521, 3.738, 7.005], [-0.747, 5.129, 6.328], [-2.5, 6.451, 8.978], [-1.417, 5.405, 3.905], [-0.013, 4.488, 1.917], [-6.443, -1.508, -6.396], [-4.799, -3.946, -4.727], [-2.677, 1.109, -6.707], [1.233, -1.114, -5.783], [1.799, -9.107, -1.121], [-1.564, -9.096, -1.005], [0.155, -7.789, 1.268], [-0.91, 1.068, -1.356], [4.226, 0.005, -3.007], [5.563, 1.574, 0.919], [4.41, 1.607, 5.521], [2.003, 3.428, 8.974], [-3.163, 6.518, 3.428], [-0.569, 4.686, -0.041]],
 "forces": [[0.0498, 0.0068, 0.0039], [-0.0481, -0.108, 0.0459], [-0.0181, 0.0815, 0.0376], [0.0008, -0.0273, 0.0044], [-0.0009, 0.0723, -0.0383], [0.0596, -0.0591, 0.0141], [-0.0387, -0.0469, -0.0937], [0.0112, -0.056, -0.1017], [0.0712, 0.0366, 0.1397], [-0.0233, 0.0331, -0.0019], [0.0324, -0.0281, -0.0586], [-0.0644, 0.0355, 0.0213], [0.0302, -0.0129, 0.0683], [0.0122, -0.0109, -0.0294], [-0.0557, 0.0426, -0.0262], [0.0304, -0.0428, 0.003], [-0.0214, 0.0129, -0.0136], [0.0093, 0.0168, 0.0005], [0.0049, 0.0517, -0.0254], [0.0337, -0.0083, -0.0223], [-0.0263, 0.0143, -0.0032], [-0.0315, -0.0265, -0.0108], [-0.0013, 0.0111, 0.0335], [-0.0258, 0.0043, 0.0324], [-0.0139, 0.0129, 0.0174], [-0.0044, 0.0022, -0.006], [0.0102, -0.007, 0.0015], [0.0006, 0.0037, -0.0047], [0.0193, -0.0119, 0.0086], [-0.0018, 0.0074, 0.0038]]}

CC#C[C@@H]1CC[C@H]([C@H]2CO2)CC1:

Energy above the relaxed shape: 0.0593 hartree

{"atoms": ["C", "C", "C", "C", "C", "C", "C", "C", "C", "O", "C", "C", "H", "H", "H", "H", "H", "H", "H", "H", "H", "H", "H", "H", "H", "H", "H", "H"],
 "positions": [[0.652, -6.569, -5.994], [-0.436, -4.811, -3.93], [-1.315, -3.638, -2.301], [-2.382, -2.089, -0.207], [-3.065, 0.474, -1.07], [-0.677, 2.335, -0.764], [-0.12, 2.704, 2.079], [2.677, 3.52, 2.453], [3.522, 6.063, 2.334], [3.345, 4.61, 4.58], [-0.739, 0.373, 3.689], [-0.324, -2.028, 2.024], [1.731, -8.009, -5.219], [-0.99, -7.385, -7.196], [1.662, -5.334, -7.296], [-4.149, -3.093, 0.45], [-3.585, 0.443, -2.985], [-4.601, 1.239, 0.121], [0.956, 1.352, -1.666], [-1.011, 4.122, -1.656], [-1.374, 4.148, 2.762], [3.871, 1.999, 1.75], [5.315, 6.617, 1.917], [1.904, 7.564, 2.116], [0.316, 0.319, 5.24], [-2.777, 0.461, 4.293], [1.397, -2.166, 1.192], [-0.564, -3.765, 3.245]],
 "forces": [[-0.0689, 0.052, -0.0126], [0.0553, -0.0907, -0.1049], [-0.0475, 0.0652, 0.0881], [0.0125, -0.0485, 0.0196], [0.0246, 0.0541, 0.0251], [-0.0107, -0.0422, 0.0111], [0.0124, 0.0096, -0.0035], [-0.0458, -0.0735, -0.068], [-0.0795, 0.0481, 0.0024], [0.0157, 0.0279, 0.0741], [-0.0509, -0.0139, -0.0839], [-0.0859, -0.0113, 0.038], [0.0215, -0.0243, 0.0122], [0.0268, 0.0108, 0.0249], [0.0075, -0.0071, 0.0017], [0.0194, 0.0094, -0.0031], [-0.0132, 0.0015, -0.0243], [0.0046, -0.0018, -0.009], [-0.0098, 0.0099, 0.0022], [-0.0004, 0.0081, -0.0067], [-0.0012, 0.0167, 0.0031], [0.0077, 0.0002, 0.0006], [0.0461, 0.0124, -0.017], [0.0367, -0.0269, 0.0055], [0.0461, -0.0016, 0.0675], [0.0191, -0.0035, -0.0062], [0.0559, 0.003, -0.0212], [0.0018, 0.0166, -0.0155]]}

C#CC/C=C/C=C\C(F)F:

Energy above the relaxed shape: 0.0094 hartree

{"atoms": ["C", "C", "C", "C", "C", "C", "C", "C", "F", "F", "H", "H", "H", "H", "H", "H", "H", "H"],
 "positions": [[-1.167, -5.827, -2.137], [-2.554, -4.438, -0.984], [-4.207, -2.728, 0.415], [-3.033, -0.224, 1.052], [-0.677, 0.48, 0.461], [0.317, 2.946, 1.152], [2.637, 3.836, 0.67], [4.657, 2.432, -0.679], [6.948, 2.222, 0.977], [5.393, 3.754, -2.765], [0.031, -7.072, -3.155], [-4.815, -3.654, 2.157], [-5.928, -2.408, -0.682], [-4.241, 1.078, 2.075], [0.507, -0.839, -0.559], [-0.979, 4.173, 2.159], [3.172, 5.715, 1.276], [4.145, 0.538, -1.284]],
 "forces": [[-0.0005, 0.0004, 0.0003], [0.0004, -0.0001, -0.0002], [-0.0005, -0.0003, -0.0006], [0.0008, 0.0004, -0.0002], [-0.0004, -0.0002, 0.0006], [-0.0009, -0.002, -0.0003], [0.01, 0.0003, 0.0033], [0.0325, 0.0037, 0.0189], [-0.0511, 0.0045, -0.0371], [0.0026, -0.0055, 0.0113], [0.0002, -0.0002, -0.0001], [-0.0001, 0.0001, 0.0002], [0.0004, 0.0, 0.0003], [-0.0002, 0.0001, 0.0001], [0.0002, -0.0001, -0.0001], [0.0003, 0.0002, -0.0006], [-0.0004, -0.0005, -0.0004], [0.0067, -0.0007, 0.0045]]}